**Conformers (calculated, isolated molecules, atoms numbered as in the SMILES, hydrogens last, ±0.4 kJ/mol)**

C=C[C@H](N/C=C/C(F)(F)F)NC(C)=O

conformer	shape	energy above the lowest (kJ/mol)
1	C1-C2-C3-N4 145°; C2-C3-N4-C5 -62°; C3-N4-C5-C6 -149°; C5-C6-C7-F8 -125°; C2-C3-N11-C12 -171°	0.0
2	C1-C2-C3-N4 153°; C2-C3-N4-C5 -67°; C3-N4-C5-C6 17°; C5-C6-C7-F8 -121°; C2-C3-N11-C12 -169°	0.1
3	C1-C2-C3-N4 -15°; C2-C3-N4-C5 -70°; C3-N4-C5-C6 -148°; C5-C6-C7-F8 -3°; C2-C3-N11-C12 -171°	0.9
4	C1-C2-C3-N4 -120°; C2-C3-N4-C5 166°; C3-N4-C5-C6 149°; C5-C6-C7-F8 4°; C2-C3-N11-C12 70°; hydrogen bond N4-H···O14 2.24 Å	6.3
5	C1-C2-C3-N4 -4°; C2-C3-N4-C5 81°; C3-N4-C5-C6 4°; C5-C6-C7-F8 2°; C2-C3-N11-C12 76°; hydrogen bond N4-H···O14 2.13 Å	9.2

C=C[C@H](N/C=C\C(F)(F)F)NC(C)=O

conformer	shape	energy above the lowest (kJ/mol)
1	C1-C2-C3-N4 -10°; C2-C3-N4-C5 165°; C3-N4-C5-C6 159°; C5-C6-C7-F8 -134°; C2-C3-N11-C12 -146°	0.0
2	C1-C2-C3-N4 144°; C2-C3-N4-C5 -57°; C3-N4-C5-C6 -154°; C5-C6-C7-F8 17°; C2-C3-N11-C12 -166°	3.2
3	C1-C2-C3-N4 16°; C2-C3-N4-C5 175°; C3-N4-C5-C6 -161°; C5-C6-C7-F8 -97°; C2-C3-N11-C12 -136°	7.4
4	C1-C2-C3-N4 -130°; C2-C3-N4-C5 168°; C3-N4-C5-C6 -161°; C5-C6-C7-F8 132°; C2-C3-N11-C12 -92°	8.6
5	C1-C2-C3-N4 -120°; C2-C3-N4-C5 161°; C3-N4-C5-C6 156°; C5-C6-C7-F8 -125°; C2-C3-N11-C12 68°	10.2